## Calculated reaction thermochemistry (gas phase, 298.15 K, from a machine-learned potential, ±3 kJ/mol)

reaction	type	heat of reaction (kJ/mol)	ΔG (kJ/mol)
CN(C)c1coc(F)n1 + ClCl (chlorine) = CN(CCl)c1coc(F)n1 + Cl (hydrogen chloride)	chlorination of a saturated carbon	-137.2	-135.0